# Computed conformers of O=C[C@H]1CNc2c(/C=N/O)cc(C(=O)N[C@@H]3CCNC3)nc21 (gas phase, atoms numbered as in the SMILES, hydrogens last, from a machine-learned potential, ±0.004 eV)

conformer,shape,relative energy (eV)
1,O1-C2-C3-C4 7°; C6-C7-C8-N9 2°; C8-N9-O10-H29 179°; C11-C12-C13-O14 -1°; C12-C13-N15-C16 -178°; hydrogen bond N5-H···N9 2.23 Å; hydrogen bond N19-H···O14 2.29 Å,0.000
2,O1-C2-C3-C4 128°; C6-C7-C8-N9 -2°; C8-N9-O10-H29 -179°; C11-C12-C13-O14 -2°; C12-C13-N15-C16 178°; hydrogen bond N5-H···N9 2.24 Å,0.072
3,O1-C2-C3-C4 122°; C6-C7-C8-N9 -2°; C8-N9-O10-H29 -179°; C11-C12-C13-O14 -2°; C12-C13-N15-C16 -179°; hydrogen bond N5-H···N9 2.24 Å,0.080
4,O1-C2-C3-C4 124°; C6-C7-C8-N9 -2°; C8-N9-O10-H29 -179°; C11-C12-C13-O14 1°; C12-C13-N15-C16 -177°; hydrogen bond N5-H···N9 2.24 Å,0.088
5,O1-C2-C3-C4 -120°; C6-C7-C8-N9 -2°; C8-N9-O10-H29 -178°; C11-C12-C13-O14 -2°; C12-C13-N15-C16 178°; hydrogen bond N5-H···N9 2.24 Å,0.127